Conformers of CC[N@]1C[C@@H]1C(F)F (calculated, gas phase, atoms numbered as in the SMILES, hydrogens last, from a machine-learned potential, ±0.1 kcal/mol)

conformer: shape | relative energy (kcal/mol)
- 1: C1-C2-N3-C4 -94°; C4-C5-C6-F7 96° | 0.00
- 2: C1-C2-N3-C4 159°; C4-C5-C6-F7 -154° | 0.23
- 3: C1-C2-N3-C4 -91°; C4-C5-C6-F7 -15° | 0.78
- 4: C1-C2-N3-C4 159°; C4-C5-C6-F7 -11° | 1.02